# Computed reaction enthalpies from bond strengths (isolated molecules, 298.15 K, bond dissociation enthalpies in kJ/mol, ±2 kJ/mol)

CC(=O)OCC(N)CC1CC1 + CCl -> CC1CC1 + CC(=O)OCC(N)CCl: ΔH -6.5 kJ/mol
  broken: C-C in CC(=O)OCC(N)CC1CC1 414.4, C-Cl in CCl 349.7
  formed: C-C in CC1CC1 412.3, C-Cl in CC(=O)OCC(N)CCl 358.3